Bond lengths and angles, computed (gas phase, atoms numbered as in the SMILES, hydrogens last)

CC(=O)N(CCn1cc(C(C)C)nc1C(N)=O)B(O)O

bond: length (Å)
C1-C2: 1.504
C2=O3: 1.219
C2-N4: 1.392
N4-C5: 1.459
C5-C6: 1.523
C6-N7: 1.455
N7:C8: 1.368
C8:C9: 1.377
C9-C10: 1.497
C10-C11: 1.528
C10-C12: 1.523
C9:N13: 1.367
N13:C14: 1.323
C14-C15: 1.475
C15-N16: 1.342
C15=O17: 1.229
N4-B18: 1.457
B18-O19: 1.355
B18-O20: 1.367
C14:N7: 1.358

angle: value (degrees)
C1-C2-O3: 120.9
C1-C2-N4: 119.1
O3-C2-N4: 120.0
C2-N4-C5: 113.8
C2-N4-B18: 127.9
C5-N4-B18: 118.2
N4-C5-C6: 111.1
C5-C6-N7: 111.1
C6-N7-C8: 125.1
C6-N7-C14: 128.7
C8-N7-C14: 106.2
N7-C8-C9: 106.8
C8-C9-C10: 129.2
C8-C9-N13: 109.2

CC(=O)N(CN(C)C)c1c[nH]cc1N(N)C#N

bond: length (Å)
C1-C2: 1.503
C2=O3: 1.222
C2-N4: 1.378
N4-C5: 1.458
C5-N6: 1.450
N6-C7: 1.451
N6-C8: 1.452
N4-C9: 1.415
C9:C10: 1.374
C10:N11: 1.368
N11:C12: 1.365
C12:C13: 1.371
C13-N14: 1.415
N14-N15: 1.433
N14-C16: 1.344
C16#N17: 1.164
C13:C9: 1.426

angle: value (degrees)
C1-C2-O3: 121.9
C1-C2-N4: 117.0
O3-C2-N4: 121.1
C2-N4-C5: 121.3
C2-N4-C9: 117.9
C5-N4-C9: 118.4
N4-C5-N6: 112.9
C5-N6-C7: 111.8
C5-N6-C8: 109.3
C7-N6-C8: 110.8
N4-C9-C10: 127.3
N4-C9-C13: 125.8
C10-C9-C13: 106.8
C9-C10-N11: 107.5

CC(=O)N(CN)[C@@]1(C(=O)c2ccncn2)CCCS1

bond: length (Å)
C1-C2: 1.509
C2=O3: 1.228
C2-N4: 1.361
N4-C5: 1.463
C5-N6: 1.440
N4-C7: 1.467
C7-C8: 1.535
C8=O9: 1.207
C8-C10: 1.505
C10:C11: 1.387
C11:C12: 1.385
C12:N13: 1.337
N13:C14: 1.331
C14:N15: 1.334
C7-C16: 1.535
C16-C17: 1.519
C17-C18: 1.520
C18-S19: 1.820
S19-C7: 1.846
N15:C10: 1.335

angle: value (degrees)
C1-C2-O3: 120.5
C1-C2-N4: 119.0
O3-C2-N4: 120.5
C2-N4-C5: 123.4
C2-N4-C7: 115.3
C5-N4-C7: 121.2
N4-C5-N6: 116.4
N4-C7-C8: 111.1
N4-C7-C16: 112.1
N4-C7-S19: 113.1
C8-C7-C16: 110.3
C8-C7-S19: 103.8
C16-C7-S19: 106.0
C7-C8-O9: 122.2